**Geometry, calculated (isolated molecules, Å, at the energy minimum)**

C=CC/C=C/C=C\C=C\[C@H]1CO1, C11H14O:

Rotational constants (GHz): 2.904, 0.223, 0.214

26
C=CC/C=C/C=C\C=C\[C@H]1CO1 C11H14O
C -0.222 3.028 1.646
C -0.191 -1.856 0.517
H 0.194 -3.518 -5.086
H -0.379 0.861 0.002
C -0.071 -3.780 -4.069
H 0.021 -1.041 2.429
H 1.934 3.428 1.410
H 0.026 1.298 2.994
C -0.596 -2.746 -3.174
H -0.721 -1.746 -3.575
C -0.122 -0.818 1.378
H -0.458 3.157 0.587
H 2.133 5.138 3.126
H -1.032 3.483 2.221
C 1.061 3.735 1.976
H 0.454 -4.625 -3.641
O -1.464 -3.724 -3.772
C -0.376 -1.765 -0.916
C -0.223 0.587 1.039
C 1.183 4.669 2.917
H -0.100 -2.858 0.920
H -0.476 -0.783 -1.363
C -0.425 -2.839 -1.718
H -0.343 -3.839 -1.304
H 0.330 4.989 3.502
C -0.138 1.564 1.954

C=CC\C=C/C=C/C=C/[C@H]1CO1, C11H14O:

Rotational constants (GHz): 3.469, 0.215, 0.208

26
C=CC\C=C/C=C/C=C/[C@H]1CO1 C11H14O
C -3.791 1.167 -1.333
C 1.806 -0.234 0.934
O 5.070 -0.556 2.491
H 4.181 -2.148 3.578
C 2.822 -0.878 1.529
H -5.861 1.562 -1.284
H 4.551 -0.632 4.550
H 1.596 0.794 1.214
H 3.445 0.773 2.800
C -0.072 -0.178 -0.658
C 0.953 -0.828 -0.070
H -4.981 2.031 -2.841
H -0.686 -1.815 -1.915
C 4.324 -1.074 3.588
H 3.059 -1.901 1.257
C -2.476 1.185 -2.059
C 3.664 -0.262 2.562
C -4.939 1.609 -1.845
H -2.526 -0.803 -2.990
C -1.964 -0.209 -2.279
H -1.753 1.774 -1.494
H -2.612 1.679 -3.023
H 1.162 -1.855 -0.355
H -0.270 0.845 -0.361
C -0.922 -0.788 -1.658
H -3.779 0.740 -0.336

O=[N+]([O-])[C@H]1O[C@H]1Cc1ccccc1, C9H9NO3:

Rotational constants (GHz): 1.579, 0.522, 0.437

22
O=[N+]([O-])[C@H]1O[C@H]1Cc1ccccc1 C9H9NO3
O 2.277 -2.445 -0.540
C 1.635 -0.756 -2.022
C -2.045 1.765 1.161
C -1.876 0.716 0.263
H 0.000 -2.051 -0.217
H 1.057 -0.520 1.417
H 2.209 -0.021 -2.568
C 0.188 0.122 1.338
N 2.469 -1.306 -0.920
H 0.761 1.337 3.007
C -0.761 -0.116 0.344
C 0.021 1.169 2.237
O 0.844 -1.656 -2.716
H -2.918 2.398 1.090
C -0.554 -1.225 -0.656
H -2.624 0.534 -0.500
H -0.315 0.094 -2.402
H -1.514 -1.613 -0.997
C -1.096 1.992 2.150
O 3.286 -0.520 -0.463
H -1.227 2.803 2.852
C 0.183 -0.704 -1.859